# Bond lengths and angles, computed (isolated molecules, atoms numbered as in the SMILES, hydrogens last)

## CC(=O)/C=C\N(NC1CCCC1)[Si](C)(C)C

bond: length (Å)
C1-C2: 1.511
C2=O3: 1.230
C2-C4: 1.452
C4=C5: 1.366
C5-N6: 1.356
N6-N7: 1.429
N7-C8: 1.462
C8-C9: 1.528
C9-C10: 1.545
C10-C11: 1.545
C11-C12: 1.528
N6-Si13: 1.766
Si13-C14: 1.858
Si13-C15: 1.857
Si13-C16: 1.864
C12-C8: 1.522

angle: value (degrees)
C1-C2-O3: 119.5
C1-C2-C4: 115.7
O3-C2-C4: 124.8
C2-C4-C5: 129.7
C4-C5-N6: 132.2
C5-N6-N7: 122.4
C5-N6-Si13: 125.3
N7-N6-Si13: 111.3
N6-N7-C8: 111.6
N7-C8-C9: 110.0
N7-C8-C12: 115.0
C9-C8-C12: 103.2
C8-C9-C10: 105.0
C9-C10-C11: 105.7

## CC(=O)/C=C/n1ncc(OC(F)(F)F)c1C

bond: length (Å)
C1-C2: 1.504
C2=O3: 1.217
C2-C4: 1.482
C4=C5: 1.336
C5-N6: 1.388
N6:N7: 1.357
N7:C8: 1.320
C8:C9: 1.409
C9-O10: 1.383
O10-C11: 1.352
C11-F12: 1.333
C11-F13: 1.331
C11-F14: 1.317
C9:C15: 1.370
C15-C16: 1.485
C15:N6: 1.367

angle: value (degrees)
C1-C2-O3: 122.0
C1-C2-C4: 116.0
O3-C2-C4: 122.0
C2-C4-C5: 118.6
C4-C5-N6: 124.7
C5-N6-N7: 121.0
C5-N6-C15: 126.0
N7-N6-C15: 113.0
N6-N7-C8: 105.0
N7-C8-C9: 110.5
C8-C9-O10: 127.5
C8-C9-C15: 106.9
O10-C9-C15: 125.5
C9-O10-C11: 115.0

## CC(=O)CC(=O)C1CCC1

bond: length (Å)
C1-C2: 1.502
C2=O3: 1.210
C2-C4: 1.524
C4-C5: 1.525
C5=O6: 1.212
C5-C7: 1.498
C7-C8: 1.561
C8-C9: 1.543
C9-C10: 1.545
C10-C7: 1.537

angle: value (degrees)
C1-C2-O3: 123.0
C1-C2-C4: 116.2
O3-C2-C4: 120.8
C2-C4-C5: 109.0
C4-C5-O6: 120.7
C4-C5-C7: 116.2
O6-C5-C7: 123.0
C5-C7-C8: 115.5
C5-C7-C10: 119.2
C8-C7-C10: 88.4
C7-C8-C9: 87.6
C8-C9-C10: 88.8
C9-C10-C7: 88.4